## Bond strengths, calculated (isolated molecules, 298.15 K, from a machine-learned potential, ±0.5 kcal/mol)

### CN(C)c1cccnc1C(N)=O

bond: radicals formed; bond dissociation enthalpy (kcal/mol)
- N-H: CN(C)c1cccnc1C([NH])=O + hydrogen atom, [H]; 113.7
- C-H: CN(C)c1c[c]cnc1C(N)=O + hydrogen atom, [H]; 112.5
- C-H: CN(C)c1[c]ccnc1C(N)=O + hydrogen atom, [H]; 111.4
- C-H: CN(C)c1cc[c]nc1C(N)=O + hydrogen atom, [H]; 108.6
- C-N: CN(C)c1cccnc1[C]=O + amino radical, [NH2]; 102.1
- C-N: C[N]C + NC(=O)c1[c]cccn1; 92.1
- C-C: CN(C)c1[c]nccc1 + N[C]=O; 92.0
- C-H: [CH2]N(C)c1cccnc1C(N)=O + hydrogen atom, [H]; 89.8
- C-N: methyl radical, [CH3] + C[N]c1cccnc1C(N)=O; 73.0

### CN(C)c1cccnc1C=O

- C-H: CN(C)c1c[c]cnc1C=O + hydrogen atom, [H]; 112.4
- C-H: CN(C)c1[c]ccnc1C=O + hydrogen atom, [H]; 111.5
- C-H: CN(C)c1cc[c]nc1C=O + hydrogen atom, [H]; 108.4
- C-N: C[N]C + O=Cc1[c]cccn1; 93.7
- C-H: CN(C)c1cccnc1[C]=O + hydrogen atom, [H]; 92.5
- C-H: [CH2]N(C)c1cccnc1C=O + hydrogen atom, [H]; 92.1
- C-C: CN(C)c1[c]nccc1 + formyl radical, [CH]=O; 88.0
- C-N: methyl radical, [CH3] + C[N]c1cccnc1C=O; 72.8

### CN(C)c1cccnc1CO

- C-H: CN(C)c1c[c]cnc1CO + hydrogen atom, [H]; 113.1
- C-H: CN(C)c1[c]ccnc1CO + hydrogen atom, [H]; 111.6
- C-H: CN(C)c1cc[c]nc1CO + hydrogen atom, [H]; 108.8
- O-H: CN(C)c1cccnc1C[O] + hydrogen atom, [H]; 107.7
- C-N: C[N]C + OCc1[c]cccn1; 93.6
- C-C: CN(C)c1[c]nccc1 + [CH2]O; 93.6
- C-H: [CH2]N(C)c1cccnc1CO + hydrogen atom, [H]; 92.0
- C-O: [CH2]c1ncccc1N(C)C + hydroxyl radical, [OH]; 84.0
- C-H: CN(C)c1cccnc1[CH]O + hydrogen atom, [H]; 78.7
- C-N: methyl radical, [CH3] + C[N]c1cccnc1CO; 68.0

### CN(C)c1cccnc1O

- C-H: CN(C)c1c[c]cnc1O + hydrogen atom, [H]; 113.8
- C-H: CN(C)c1[c]ccnc1O + hydrogen atom, [H]; 112.1
- C-O: CN(C)c1[c]nccc1 + hydroxyl radical, [OH]; 109.2
- C-H: CN(C)c1cc[c]nc1O + hydrogen atom, [H]; 108.1
- C-N: C[N]C + Oc1[c]cccn1; 93.5
- C-H: [CH2]N(C)c1cccnc1O + hydrogen atom, [H]; 90.2
- O-H: CN(C)c1cccnc1[O] + hydrogen atom, [H]; 84.4
- C-N: methyl radical, [CH3] + C[N]c1cccnc1O; 64.1

### CN(C)c1cccnc1S

- C-H: CN(C)c1c[c]cnc1S + hydrogen atom, [H]; 113.2
- C-H: CN(C)c1[c]ccnc1S + hydrogen atom, [H]; 111.8
- C-H: CN(C)c1cc[c]nc1S + hydrogen atom, [H]; 108.4
- C-N: C[N]C + Sc1[c]cccn1; 94.8
- C-H: [CH2]N(C)c1cccnc1S + hydrogen atom, [H]; 92.1
- S-H: CN(C)c1cccnc1[S] + hydrogen atom, [H]; 84.9
- C-S: CN(C)c1[c]nccc1 + sulfanyl radical, [SH]; 81.7
- C-N: methyl radical, [CH3] + C[N]c1cccnc1S; 66.7

### CN(C)c1ncccc1Br

- C-H: CN(C)c1nc[c]cc1Br + hydrogen atom, [H]; 114.0
- C-H: CN(C)c1ncc[c]c1Br + hydrogen atom, [H]; 112.9
- C-H: CN(C)c1n[c]ccc1Br + hydrogen atom, [H]; 107.5
- C-N: C[N]C + Brc1[c]nccc1; 93.8
- C-H: [CH2]N(C)c1ncccc1Br + hydrogen atom, [H]; 92.4
- C-Br: CN(C)c1[c]cccn1 + bromine atom, [Br]; 76.4
- C-N: methyl radical, [CH3] + C[N]c1ncccc1Br; 71.8

### CN(C)c1ncccc1C#N

- C-C: CN(C)c1[c]cccn1 + [C]#N; 130.1
- C-H: CN(C)c1nc[c]cc1C#N + hydrogen atom, [H]; 115.0
- C-H: CN(C)c1ncc[c]c1C#N + hydrogen atom, [H]; 113.2
- C-H: CN(C)c1n[c]ccc1C#N + hydrogen atom, [H]; 106.7
- C-N: C[N]C + N#Cc1[c]nccc1; 96.7
- C-H: [CH2]N(C)c1ncccc1C#N + hydrogen atom, [H]; 91.3
- C-N: methyl radical, [CH3] + C[N]c1ncccc1C#N; 74.1

### CN(C)c1ncccc1C1CC1

- C-H: CN(C)c1nc[c]cc1C1CC1 + hydrogen atom, [H]; 113.7
- C-H: CN(C)c1ncc[c]c1C1CC1 + hydrogen atom, [H]; 110.8
- C-H: CN(C)c1ncccc1C1[CH]C1 + hydrogen atom, [H]; 109.6
- C-C: CN(C)c1[c]cccn1 + [CH]1CC1; 108.0
- C-H: CN(C)c1n[c]ccc1C1CC1 + hydrogen atom, [H]; 107.3
- C-H: CN(C)c1ncccc1[C]1CC1 + hydrogen atom, [H]; 96.3
- C-H: [CH2]N(C)c1ncccc1C1CC1 + hydrogen atom, [H]; 92.0
- C-N: C[N]C + [c]1ncccc1C1CC1; 91.5
- C-N: methyl radical, [CH3] + C[N]c1ncccc1C1CC1; 69.9